## Conformers, computed (gas phase, atoms numbered as in the SMILES, hydrogens last, ±0.4 kJ/mol)

### C=C(/C=C\c1ccc(Cl)cc1)NC(C)=O

conformer,shape,relative energy (kJ/mol)
1,C1-C2-C3-C4 150°; C3-C4-C5-C6 -40°; C1-C2-N12-C13 -24°; C2-N12-C13-C14 -175°,0.00
2,C1-C2-C3-C4 -150°; C3-C4-C5-C6 39°; C1-C2-N12-C13 18°; C2-N12-C13-C14 173°,0.05
3,C1-C2-C3-C4 54°; C3-C4-C5-C6 33°; C1-C2-N12-C13 1°; C2-N12-C13-C14 179°,11.20
4,C1-C2-C3-C4 53°; C3-C4-C5-C6 -148°; C1-C2-N12-C13 2°; C2-N12-C13-C14 -178°,11.32
5,C1-C2-C3-C4 46°; C3-C4-C5-C6 44°; C1-C2-N12-C13 -148°; C2-N12-C13-C14 180°,13.78

### Nc1ccc([C@@H]2O[C@H]2N)cc1

conformer,shape,relative energy (kJ/mol)
1,H12-N1-C2-C3 26°; C4-C5-C6-O7 -160°; O7-C8-N9-H18 -81°,0.00
2,H12-N1-C2-C3 -157°; C4-C5-C6-O7 -160°; O7-C8-N9-H18 -82°,0.17

### O=C(NCO)OCF

conformer,shape,relative energy (kJ/mol)
1,O1-C2-N3-C4 9°; C2-N3-C4-O5 66°; N3-C4-O5-H12 -72°; O1-C2-O6-C7 6°; C2-O6-C7-F8 86°,0.00
2,O1-C2-N3-C4 -168°; C2-N3-C4-O5 71°; N3-C4-O5-H12 -71°; O1-C2-O6-C7 6°; C2-O6-C7-F8 89°,8.13
3,O1-C2-N3-C4 -9°; C2-N3-C4-O5 -65°; N3-C4-O5-H12 71°; O1-C2-O6-C7 1°; C2-O6-C7-F8 174°,8.70

### COc1c(Br)nc2noc(C(N)=O)c2c1/C=N/O

conformer,shape,relative energy (kJ/mol)
1,C1-O2-C3-C4 90°; O9-C10-C11-N12 -6°; C10-C11-N12-H22 3°; C14-C15-C16-N17 -159°; C16-N17-O18-H25 180°,0.00
2,C1-O2-C3-C4 -89°; O9-C10-C11-N12 31°; C10-C11-N12-H22 -169°; C14-C15-C16-N17 30°; C16-N17-O18-H25 175°,6.11
3,C1-O2-C3-C4 89°; O9-C10-C11-N12 36°; C10-C11-N12-H22 -9°; C14-C15-C16-N17 23°; C16-N17-O18-H25 176°,7.53

### CO/C(CB(O)O)=N/CC(=O)O

conformer,shape,relative energy (kJ/mol)
1,C1-O2-C3-C4 -179°; O2-C3-C4-B5 68°; C3-C4-B5-O6 147°; C4-B5-O6-H18 178°; C4-B5-O7-H19 2°,0.00
2,C1-O2-C3-C4 -176°; O2-C3-C4-B5 93°; C3-C4-B5-O6 20°; C4-B5-O6-H18 179°; C4-B5-O7-H19 3°; hydrogen bond O12-H···N8 1.89 Å,7.39
3,C1-O2-C3-C4 -176°; O2-C3-C4-B5 79°; C3-C4-B5-O6 -143°; C4-B5-O6-H18 4°; C4-B5-O7-H19 0°,17.73
4,C1-O2-C3-C4 -177°; O2-C3-C4-B5 91°; C3-C4-B5-O6 -148°; C4-B5-O6-H18 -178°; C4-B5-O7-H19 179°,32.01

### CO/C(CB(O)O)=N\CC(=O)O

conformer,shape,relative energy (kJ/mol)
1,C1-O2-C3-C4 4°; O2-C3-C4-B5 164°; C3-C4-B5-O6 0°; C4-B5-O6-H18 3°; C4-B5-O7-H19 180°; hydrogen bond O6-H···N8 1.90 Å; hydrogen bond O12-H···N8 2.01 Å,0.00
2,C1-O2-C3-C4 4°; O2-C3-C4-B5 165°; C3-C4-B5-O6 -1°; C4-B5-O6-H18 3°; C4-B5-O7-H19 0°; hydrogen bond O6-H···N8 1.90 Å; hydrogen bond O12-H···N8 2.01 Å,15.79